**Bond dissociation enthalpy by substituent (calculated, gas phase, 298.15 K, machine-learned potential, ±1.8 kJ/mol)**

substituent,molecule,product,bond dissociation enthalpy (kJ/mol)
cyanomethyl,N#CCCC(=O)Cl,[CH2]CC#N + O=[C]Cl,361.6
trimethylsilyl,C[Si](C)(C)CC(=O)Cl,[CH2][Si](C)(C)C + O=[C]Cl,370.7
methoxymethyl,COCCC(=O)Cl,[CH2]COC + O=[C]Cl,365.3
cyano,N#CCC(=O)Cl,[CH2]C#N + O=[C]Cl,309.6
ethyl,CCCC(=O)Cl,[CH2]CC + O=[C]Cl,366.3
dimethylphosphino,CP(C)CC(=O)Cl,[CH2]P(C)C + O=[C]Cl,348.0
2-furyl,O=C(Cl)Cc1ccco1,O=[C]Cl + [CH2]c1ccco1,291.3
propynyl,CC#CCC(=O)Cl,[CH2]C#CC + O=[C]Cl,306.3
chloro,O=C(Cl)CCl,O=[C]Cl + [CH2]Cl,337.4
phenyl,O=C(Cl)Cc1ccccc1,O=[C]Cl + [CH2]c1ccccc1,309.4
4-methoxyphenyl,COc1ccc(CC(=O)Cl)cc1,[CH2]c1ccc(OC)cc1 + O=[C]Cl,309.3
difluoromethyl,O=C(Cl)CC(F)F,O=[C]Cl + [CH2]C(F)F,359.5